Conformers of NNc1nccc(NC(=O)c2nnon2)n1 (computed, isolated molecules, atoms numbered as in the SMILES, hydrogens last, from a machine-learned potential, ±0.1 kcal/mol):

| conformer | shape | energy above the lowest (kcal/mol) |
| --- | --- | --- |
| 1 | H17-N1-N2-C3 -35°; N1-N2-C3-N4 -14°; C6-C7-N8-C9 0°; C7-N8-C9-O10 0°; N8-C9-C11-N12 1° | 0.00 |
| 2 | H17-N1-N2-C3 -37°; N1-N2-C3-N4 167°; C6-C7-N8-C9 0°; C7-N8-C9-O10 0°; N8-C9-C11-N12 177° | 0.21 |
| 3 | H17-N1-N2-C3 -78°; N1-N2-C3-N4 -170°; C6-C7-N8-C9 -174°; C7-N8-C9-O10 -166°; N8-C9-C11-N12 60° | 5.17 |